## Bonds broken and formed, calculated (isolated molecules, 298.15 K, bond dissociation enthalpies in kJ/mol, from a machine-learned potential, ±1.9 kJ/mol)

CC(=O)NC#[N+][O-] + N (ammonia) -> CC(=O)NN + C#[N+][O-]; broken N-C in CC(=O)NC#[N+][O-] 381, N-H in N (ammonia) 449; formed N-N in CC(=O)NN 321, C-H in C#[N+][O-] 438; ΔH 830 - 759 = 71 kJ/mol